Calculated proton affinities of CC(C)c1ccc([N+](=O)[O-])nn1 (gas phase, 298.15 K, ±2 kJ/mol):

ion formed	atom	proton affinity (kJ/mol)
CC(C)c1ccc([N+](=O)[O-])n[nH+]1	N	890
CC(C)c1ccc([N+](=O)[O-])[nH+]n1	N	882